Heats of reaction, computed (isolated molecules, 298.15 K, from a machine-learned potential, ±0.6 kcal/mol):

{"reaction": "C=CCCOCOCCl + hydrogen chloride, Cl ⇌ CC(Cl)CCOCOCCl", "heat_of_reaction_kcal_per_mol": -16.3, "gibbs_energy_of_reaction_kcal_per_mol": -5.3}
{"reaction": "C=CCCOCOCCl + chlorine, ClCl ⇌ C=CCCOCOC(Cl)Cl + hydrogen chloride, Cl", "heat_of_reaction_kcal_per_mol": -26.3, "gibbs_energy_of_reaction_kcal_per_mol": -25.8}
{"reaction": "C=CCCOCOCCl + water, O ⇌ CC(O)CCOCOCCl", "heat_of_reaction_kcal_per_mol": -11.7, "gibbs_energy_of_reaction_kcal_per_mol": 0.0}
{"reaction": "C=CCCOCOCCl + hydrogen, [H][H] ⇌ CCCCOCOCCl", "heat_of_reaction_kcal_per_mol": -30.2, "gibbs_energy_of_reaction_kcal_per_mol": -21.7}
{"reaction": "C=CCCOCOCCl + water, O ⇌ C=CCCOCOCO + hydrogen chloride, Cl", "heat_of_reaction_kcal_per_mol": 1.2, "gibbs_energy_of_reaction_kcal_per_mol": 2.0}
{"reaction": "C=CCCOCOCCl + water, O ⇌ OCCCCOCOCCl", "heat_of_reaction_kcal_per_mol": -6.9, "gibbs_energy_of_reaction_kcal_per_mol": 4.1}
{"reaction": "C=CCCOCOCCl + hydrogen bromide, Br ⇌ ClCOCOCCCCBr", "heat_of_reaction_kcal_per_mol": -16.3, "gibbs_energy_of_reaction_kcal_per_mol": -4.9}
{"reaction": "C=CCCOCOCCl + hydrogen chloride, Cl ⇌ ClCCCCOCOCCl", "heat_of_reaction_kcal_per_mol": -14.2, "gibbs_energy_of_reaction_kcal_per_mol": -3.5}
{"reaction": "C=CC(F)SC=CCOC + water, O ⇌ C=CC(F)SCC(O)COC", "heat_of_reaction_kcal_per_mol": -12.9, "gibbs_energy_of_reaction_kcal_per_mol": -0.7}
{"reaction": "C=CC(F)SC=CCOC + chlorine, ClCl ⇌ C=CC(F)SC=CC(Cl)OC + hydrogen chloride, Cl", "heat_of_reaction_kcal_per_mol": -33.2, "gibbs_energy_of_reaction_kcal_per_mol": -32.5}
{"reaction": "C=CC(F)SC=CCOC + hydrogen chloride, Cl ⇌ C=CC(F)SCC(Cl)COC", "heat_of_reaction_kcal_per_mol": -16.2, "gibbs_energy_of_reaction_kcal_per_mol": -4.2}
{"reaction": "C=CC(F)SC=CCOC + hydrogen, [H][H] ⇌ CCC(F)SC=CCOC", "heat_of_reaction_kcal_per_mol": -31.2, "gibbs_energy_of_reaction_kcal_per_mol": -22.7}
{"reaction": "C=CC(F)SC=CCOC + chlorine, ClCl ⇌ C=CC(F)SC=CCOCCl + hydrogen chloride, Cl", "heat_of_reaction_kcal_per_mol": -31.6, "gibbs_energy_of_reaction_kcal_per_mol": -30.8}
{"reaction": "C=CC(F)SC=CCOC + methane, C ⇌ ethylene, C=C + COCC=CSC(C)F", "heat_of_reaction_kcal_per_mol": 3.7, "gibbs_energy_of_reaction_kcal_per_mol": 2.8}
{"reaction": "C=CC(F)SC=CCOC + methane, C ⇌ C=CSC(F)C=C + CCOC", "heat_of_reaction_kcal_per_mol": 4.0, "gibbs_energy_of_reaction_kcal_per_mol": 1.7}
{"reaction": "C=CC(F)SC=CCOC + water, O ⇌ COCC=CSC(F)CCO", "heat_of_reaction_kcal_per_mol": -10.1, "gibbs_energy_of_reaction_kcal_per_mol": 0.7}
{"reaction": "Cc1ccc(C2NC(=O)C2C(C)(C)C)cc1 + chlorine, ClCl ⇌ Cc1ccc(C2(Cl)NC(=O)C2C(C)(C)C)cc1 + hydrogen chloride, Cl", "heat_of_reaction_kcal_per_mol": -28.2, "gibbs_energy_of_reaction_kcal_per_mol": -27.0}
{"reaction": "Cc1ccc(C2NC(=O)C2C(C)(C)C)cc1 + chlorine, ClCl ⇌ Cc1ccc(C2NC(=O)C2C(C)(C)C)c(Cl)c1 + hydrogen chloride, Cl", "heat_of_reaction_kcal_per_mol": -29.3, "gibbs_energy_of_reaction_kcal_per_mol": -28.4}
{"reaction": "Cc1ccc(C2NC(=O)C2C(C)(C)C)cc1 + methane, C ⇌ ethane, CC + Cc1ccc(C2NC(=O)C2C(C)C)cc1", "heat_of_reaction_kcal_per_mol": 5.3, "gibbs_energy_of_reaction_kcal_per_mol": 3.8}
{"reaction": "Cc1ccc(C2NC(=O)C2C(C)(C)C)cc1 + nitric acid, O[N+](=O)[O-] ⇌ Cc1ccc(C2NC(=O)C2C(C)(C)C)c([N+](=O)[O-])c1 + water, O", "heat_of_reaction_kcal_per_mol": -27.4, "gibbs_energy_of_reaction_kcal_per_mol": -25.4}
{"reaction": "Cc1ccc(C2NC(=O)C2C(C)(C)C)cc1 + chlorine, ClCl ⇌ Cc1ccc(C2NC(=O)C2C(C)(C)C)cc1Cl + hydrogen chloride, Cl", "heat_of_reaction_kcal_per_mol": -30.2, "gibbs_energy_of_reaction_kcal_per_mol": -28.8}
{"reaction": "Cc1ccc(C2NC(=O)C2C(C)(C)C)cc1 + nitric acid, O[N+](=O)[O-] ⇌ Cc1ccc(C2NC(=O)C2C(C)(C)C)cc1[N+](=O)[O-] + water, O", "heat_of_reaction_kcal_per_mol": -28.2, "gibbs_energy_of_reaction_kcal_per_mol": -25.6}
{"reaction": "Cc1ccc(C2NC(=O)C2C(C)(C)C)cc1 + chlorine, ClCl ⇌ CC(C)(C)C1C(=O)NC1c1ccc(CCl)cc1 + hydrogen chloride, Cl", "heat_of_reaction_kcal_per_mol": -27.1, "gibbs_energy_of_reaction_kcal_per_mol": -25.8}
{"reaction": "COC(=O)N1CCC(N(C)C)CC1 + chlorine, ClCl ⇌ COC(=O)N1CCC(N(C)CCl)CC1 + hydrogen chloride, Cl", "heat_of_reaction_kcal_per_mol": -35.2, "gibbs_energy_of_reaction_kcal_per_mol": -34.7}
{"reaction": "COC(=O)N1CCC(N(C)C)CC1 + chlorine, ClCl ⇌ CN(C)C1CCN(C(=O)OCCl)CC1 + hydrogen chloride, Cl", "heat_of_reaction_kcal_per_mol": -29.2, "gibbs_energy_of_reaction_kcal_per_mol": -28.3}
{"reaction": "COC(=O)N1CCC(N(C)C)CC1 + water, O ⇌ CN(C)C1CCN(C(=O)O)CC1 + methanol, CO", "heat_of_reaction_kcal_per_mol": 3.9, "gibbs_energy_of_reaction_kcal_per_mol": 2.6}